## Electron affinities of radicals, computed (isolated molecules, 298.15 K, ±0.02 eV)

radical: anion | electron affinity (eV)
C#Cc1ncc(C[O])cn1: C#Cc1ncc(C[O-])cn1 | 2.685
[C]#Cc1ncc(CO)cn1: [C-]#Cc1ncc(CO)cn1 | 3.600
CCOC1=C(Cl)[N]N=C1C(=O)C(=O)OP(C)C: CCOc1c(C(=O)C(=O)OP(C)C)n[n-]c1Cl | 3.722